Computed bonds broken and formed (isolated molecules, 298.15 K, bond dissociation enthalpies in kJ/mol, machine-learned potential, ±1.9 kJ/mol)

N#CCCCCCO + BrBr → N#CCC(Br)CCCO + Br: ΔH -48.9 kJ/mol
  broken: C-H in N#CCCCCCO 418.5, Br-Br in BrBr 192.5
  formed: C-Br in N#CCC(Br)CCCO 295.2, H-Br in Br 364.7

N#CCCCO + OO → O + N#CCC(O)CO: ΔH -274.5 kJ/mol
  broken: H-C in N#CCCCO 425.4, O-O in OO 209.5
  formed: H-O in O 496.4, C-O in N#CCC(O)CO 413.0

N#CCCF + N → N#CCCN + F: ΔH -17.3 kJ/mol
  broken: C-F in N#CCCF 470.3, N-H in N 448.6
  formed: C-N in N#CCCN 365.9, F-H in F 570.3